# Conformers, calculated (isolated molecules, atoms numbered as in the SMILES, hydrogens last, ±0.004 eV)

## O[C@H](/C=C\c1ccncc1)c1cccs1

conformer: shape | ΔE (eV)
1: H16-O1-C2-C3 169°; O1-C2-C3-C4 138°; C3-C4-C5-C6 -143°; O1-C2-C11-C12 -103° | 0.000
2: H16-O1-C2-C3 168°; O1-C2-C3-C4 134°; C3-C4-C5-C6 -139°; O1-C2-C11-C12 -113° | 0.000
3: H16-O1-C2-C3 -65°; O1-C2-C3-C4 127°; C3-C4-C5-C6 -138°; O1-C2-C11-C12 -26° | 0.021
4: H16-O1-C2-C3 -55°; O1-C2-C3-C4 129°; C3-C4-C5-C6 -138°; O1-C2-C11-C12 -119° | 0.028
5: H16-O1-C2-C3 170°; O1-C2-C3-C4 180°; C3-C4-C5-C6 108°; O1-C2-C11-C12 67° | 0.088

## O[C@H](Cl)/C=C/C1CC1

1: H9-O1-C2-Cl3 68°; O1-C2-C4-C5 -8°; C4-C5-C6-C7 -89° | 0.000
2: H9-O1-C2-Cl3 -57°; O1-C2-C4-C5 -130°; C4-C5-C6-C7 87° | 0.003
3: H9-O1-C2-Cl3 69°; O1-C2-C4-C5 -120°; C4-C5-C6-C7 87° | 0.019
4: H9-O1-C2-Cl3 -57°; O1-C2-C4-C5 -129°; C4-C5-C6-C7 36° | 0.022
5: H9-O1-C2-Cl3 74°; O1-C2-C4-C5 124°; C4-C5-C6-C7 88° | 0.036

## O[C@H](Cl)/C=C\C1CC1

1: H9-O1-C2-Cl3 -61°; O1-C2-C4-C5 -134°; C4-C5-C6-C7 -118° | 0.000
2: H9-O1-C2-Cl3 71°; O1-C2-C4-C5 -112°; C4-C5-C6-C7 119° | 0.024
3: H9-O1-C2-Cl3 76°; O1-C2-C4-C5 8°; C4-C5-C6-C7 150° | 0.040
4: H9-O1-C2-Cl3 -58°; O1-C2-C4-C5 -138°; C4-C5-C6-C7 -32° | 0.082

## O[C@H](Cl)/C=C\Oc1ccccc1

1: H13-O1-C2-Cl3 81°; O1-C2-C4-C5 32°; C4-C5-O6-C7 152°; C5-O6-C7-C8 -32° | 0.000
2: H13-O1-C2-Cl3 -59°; O1-C2-C4-C5 -139°; C4-C5-O6-C7 153°; C5-O6-C7-C8 150° | 0.007

## O[C@H](Cl)/C=C/c1ccc(Cl)cc1

1: H13-O1-C2-Cl3 64°; O1-C2-C4-C5 -10°; C4-C5-C6-C7 -9° | 0.000
2: H13-O1-C2-Cl3 -58°; O1-C2-C4-C5 -128°; C4-C5-C6-C7 3° | 0.004
3: H13-O1-C2-Cl3 69°; O1-C2-C4-C5 -119°; C4-C5-C6-C7 16° | 0.026
4: H13-O1-C2-Cl3 73°; O1-C2-C4-C5 126°; C4-C5-C6-C7 173° | 0.030

## O[C@H](Cl)/C=C\c1ccc(Cl)cc1

1: H13-O1-C2-Cl3 -62°; O1-C2-C4-C5 -139°; C4-C5-C6-C7 -39° | 0.000
2: H13-O1-C2-Cl3 -57°; O1-C2-C4-C5 -108°; C4-C5-C6-C7 42° | 0.036
3: H13-O1-C2-Cl3 77°; O1-C2-C4-C5 28°; C4-C5-C6-C7 49° | 0.085
4: H13-O1-C2-Cl3 -63°; O1-C2-C4-C5 24°; C4-C5-C6-C7 -145° | 0.151
5: H13-O1-C2-Cl3 75°; O1-C2-C4-C5 10°; C4-C5-C6-C7 103° | 0.157